# Electron affinities of radicals, calculated (gas phase, 298.15 K, ±0.5 kcal/mol)

| radical | anion | electron affinity (kcal/mol) |
| --- | --- | --- |
| [S]CC#CCCc1ccccc1 | [S-]CC#CCCc1ccccc1 | 55.2 |